Reaction energies (calculated, isolated molecules, 298.15 K, ±0.7 kcal/mol)

reaction	reaction enthalpy (kcal/mol)	Gibbs energy of reaction (kcal/mol)
CS(=O)(=O)c1nc(Br)c[nH]1 + O[N+](=O)[O-] (nitric acid) = CS(=O)(=O)c1nc(Br)c([N+](=O)[O-])[nH]1 + O (water)	-23.9	-22.3
CS(=O)(=O)c1nc(Br)c[nH]1 + ClCl (chlorine) = O=S(=O)(CCl)c1nc(Br)c[nH]1 + Cl (hydrogen chloride)	-24.4	-23.5
CS(=O)(=O)c1nc(Br)c[nH]1 + ClCl (chlorine) = CS(=O)(=O)c1nc(Br)c(Cl)[nH]1 + Cl (hydrogen chloride)	-24.6	-24.1
CS(=O)(=O)c1nc(Br)c[nH]1 + Cl (hydrogen chloride) = CS(=O)(=O)c1nc(Cl)c[nH]1 + Br (hydrogen bromide)	0.9	0.9